**Tautomeric equilibria, computed (gas phase, 298.15 K, ±0.3 kcal/mol)**

tautomer A,tautomer B,ΔH (A to B) (kcal/mol),ΔG (A to B) (kcal/mol)
C=CC=CC=CC(=C)O,C=CC=CC=CC(C)=O,-10.0,-10.5
C=CC=CCC=O,C=CC=CC=CO,2.7,3.4
CC=CC=CC=O,C=CC=CC=CO,9.5,9.8